Conformers, computed (gas phase, atoms numbered as in the SMILES, hydrogens last, ±0.4 kJ/mol)

CS(=O)(=O)[C@H]1C[C@H]2C[C@H]2[C@](N)(C=O)[C@]1(O)S:

conformer: shape | energy above the lowest (kJ/mol)
1: C1-S2-C5-C6 154°; C9-C10-N11-H27 67°; C9-C10-C12-O13 -43°; C10-C14-O15-H30 177°; C10-C14-S16-H31 47°; hydrogen bond O15-H···O4 1.94 Å | 0.00
2: C1-S2-C5-C6 -81°; C9-C10-N11-H27 -9°; C9-C10-C12-O13 105°; C10-C14-O15-H30 -43°; C10-C14-S16-H31 -138°; hydrogen bond O15-H···N11 2.03 Å | 2.54
3: C1-S2-C5-C6 38°; C9-C10-N11-H27 180°; C9-C10-C12-O13 -55°; C10-C14-O15-H30 176°; C10-C14-S16-H31 -96°; hydrogen bond O15-H···O3 1.95 Å | 6.45
4: C1-S2-C5-C6 140°; C9-C10-N11-H27 -142°; C9-C10-C12-O13 118°; C10-C14-O15-H30 -40°; C10-C14-S16-H31 166°; hydrogen bond O15-H···N11 2.01 Å | 10.67
5: C1-S2-C5-C6 140°; C9-C10-N11-H27 -157°; C9-C10-C12-O13 -33°; C10-C14-O15-H30 -39°; C10-C14-S16-H31 167°; hydrogen bond O15-H···N11 2.04 Å | 12.94

CS(=O)(=O)[C@H]1C[C@H]2C[C@H]2[C@](N)(C=O)[C@@]1(O)S:

1: C1-S2-C5-C6 79°; C9-C10-N11-H27 171°; C9-C10-C12-O13 -42°; C10-C14-O15-H30 -171°; C10-C14-S16-H31 153°; hydrogen bond O15-H···O3 1.87 Å | 0.00
2: C1-S2-C5-C6 -48°; C9-C10-N11-H27 -3°; C9-C10-C12-O13 111°; C10-C14-O15-H30 -169°; C10-C14-S16-H31 -42°; hydrogen bond N11-H···O13 2.15 Å; hydrogen bond O15-H···O4 1.87 Å | 4.49
3: C1-S2-C5-C6 -47°; C9-C10-N11-H27 -38°; C9-C10-C12-O13 -29°; C10-C14-O15-H30 -166°; C10-C14-S16-H31 -36°; hydrogen bond O15-H···O3 1.84 Å | 4.53
4: C1-S2-C5-C6 -39°; C9-C10-N11-H27 173°; C9-C10-C12-O13 -39°; C10-C14-O15-H30 -164°; C10-C14-S16-H31 -141°; hydrogen bond O15-H···O4 1.79 Å | 5.90

CS(=O)(=O)[C@H]1C[C@H]2C[C@@H]2[C@](N)(C=O)[C@@]1(O)S:

1: C1-S2-C5-C6 -175°; C9-C10-N11-H27 158°; C9-C10-C12-O13 -125°; C10-C14-O15-H30 -52°; C10-C14-S16-H31 134°; S2 on C5 equatorial; C8 on C7 equatorial; C8 on C9 equatorial; N11 on C10 equatorial; C12 on C10 axial; O15 on C14 equatorial; S16 on C14 axial; hydrogen bond O15-H···O13 1.88 Å | 0.00
2: C1-S2-C5-C6 78°; C9-C10-N11-H27 -176°; C9-C10-C12-O13 -75°; C10-C14-O15-H30 180°; C10-C14-S16-H31 -41°; S2 on C5 equatorial; C8 on C7 equatorial; C8 on C9 equatorial; N11 on C10 equatorial; C12 on C10 axial; O15 on C14 equatorial; S16 on C14 axial; hydrogen bond O15-H···O4 1.92 Å | 4.90
3: C1-S2-C5-C6 133°; C9-C10-N11-H27 170°; C9-C10-C12-O13 -118°; C10-C14-O15-H30 38°; C10-C14-S16-H31 59°; hydrogen bond N11-H···O3 2.16 Å; hydrogen bond O15-H···O13 1.77 Å | 8.51
4: C1-S2-C5-C6 141°; C9-C10-N11-H27 174°; C9-C10-C12-O13 -114°; C10-C14-O15-H30 37°; C10-C14-S16-H31 -152°; hydrogen bond N11-H···O4 2.09 Å; hydrogen bond O15-H···O13 1.77 Å | 8.57
5: C1-S2-C5-C6 75°; C9-C10-N11-H27 -73°; C9-C10-C12-O13 -1°; C10-C14-O15-H30 -179°; C10-C14-S16-H31 -72°; S2 on C5 equatorial; C8 on C7 equatorial; C8 on C9 equatorial; N11 on C10 equatorial; C12 on C10 axial; O15 on C14 equatorial; S16 on C14 axial; hydrogen bond O15-H···O3 1.88 Å | 11.86

CS(=O)(=O)[C@H]1C[C@H]2CC[C@H]([N+](=O)[O-])CC[C@]23CCCC[C@H]13:

1: C1-S2-C5-C6 178°; C9-C10-N11-O12 113°; C15 on C16 axial; C7 on C16 equatorial; C5 on C21 axial | 0.00
2: C1-S2-C5-C6 -62°; C9-C10-N11-O12 -67°; C15 on C16 axial; C7 on C16 equatorial; C5 on C21 axial | 6.77
3: C1-S2-C5-C6 67°; C9-C10-N11-O12 -43°; C15 on C16 equatorial; C7 on C16 axial; C5 on C21 equatorial | 6.87
4: C1-S2-C5-C6 175°; C9-C10-N11-O12 -45° | 8.89
5: C1-S2-C5-C6 63°; C9-C10-N11-O12 -55° | 11.56

CS(=O)(=O)[C@H]1C[C@H]2CC[C@H]([N+](=O)[O-])CC[C@@]23CCCC[C@H]13:

1: C1-S2-C5-C6 59°; C9-C10-N11-O12 26°; C15 on C16 axial; C7 on C16 equatorial; C5 on C21 equatorial | 0.00
2: C1-S2-C5-C6 162°; C9-C10-N11-O12 -155°; C15 on C16 axial; C7 on C16 equatorial; C5 on C21 equatorial | 4.38
3: C1-S2-C5-C6 -69°; C9-C10-N11-O12 25°; C15 on C16 axial; C7 on C16 equatorial; C5 on C21 equatorial | 7.38

CS(=O)(=O)[C@H]1C[C@H]2CC[C@@H]([N+](=O)[O-])CC[C@@]23CCCC[C@@H]13:

1: C1-S2-C5-C6 67°; C9-C10-N11-O12 -117° | 0.00
2: C1-S2-C5-C6 65°; C9-C10-N11-O12 46°; C15 on C16 axial; C7 on C16 equatorial; C5 on C21 axial | 1.41
3: C1-S2-C5-C6 178°; C9-C10-N11-O12 -98°; C15 on C16 axial; C7 on C16 equatorial; C5 on C21 axial | 3.33
4: C1-S2-C5-C6 176°; C9-C10-N11-O12 -118° | 4.35
5: C1-S2-C5-C6 -51°; C9-C10-N11-O12 -117° | 7.67